Calculated electron affinities of radicals (isolated molecules, 298.15 K, from a machine-learned potential, ±0.02 eV)

radical: anion; electron affinity (eV)
[CH2]C(=O)ON1CCN(C=O)CC1: [CH2-]C(=O)ON1CCN(C=O)CC1; 2.090